Deprotonation enthalpies of COC1(SC)Cc2c(S(C)(=O)=O)nsc2C1S(C)(=O)=O, calculated (isolated molecules, 298.15 K, ±0.03 eV)

| ion formed | atom | deprotonation enthalpy (eV) |
| --- | --- | --- |
| COC1(SC)Cc2c(S(C)(=O)=O)nsc2[C-]1S(C)(=O)=O | C | 14.389 |
| [CH2-]S(=O)(=O)C1c2snc(S(C)(=O)=O)c2CC1(OC)SC | C | 15.271 |
| [CH2-]S(=O)(=O)c1nsc2c1CC(OC)(SC)C2S(C)(=O)=O | C | 15.343 |